**Computed geometry (isolated molecules, Å, at the energy minimum)**

30
C12H9F3N4O2
H 0.047 -3.641 -1.416
C 1.007 -1.876 -2.167
H -1.251 2.079 -0.720
N 0.531 3.592 3.097
N 1.197 -0.560 -2.127
N 1.613 3.920 0.995
F 1.615 -3.912 -3.184
C 0.147 -2.570 -1.330
F 3.109 -2.363 -3.101
O -0.975 -2.779 1.837
H -1.047 -1.910 2.249
C -0.583 -1.870 -0.375
H -2.325 2.106 0.693
O -1.557 -0.060 1.699
C -0.408 -0.477 -0.332
C 1.805 -2.589 -3.236
C -1.325 1.857 0.341
N 0.687 3.191 0.371
C 0.491 0.117 -1.228
C -0.306 2.674 1.084
C 1.493 4.088 2.305
C -1.512 -2.629 0.543
F 1.443 -2.180 -4.452
C -0.378 2.872 2.470
H -1.647 -3.633 0.144
H -1.180 2.438 3.053
C -1.130 0.377 0.645
H 0.668 1.186 -1.203
H -2.489 -2.141 0.573
H 2.259 4.690 2.772

Structure: O=C(Cc1cncnn1)c1cnc(C(F)(F)F)cc1CO

21
C9H7N3OS
C 0.383 1.529 -0.561
C -2.015 -1.119 -1.245
C 1.408 -0.747 -0.021
H 2.508 0.768 1.926
S -1.344 -2.176 0.942
N 0.829 3.417 0.670
H 2.093 3.240 2.260
H -2.017 -0.673 -2.229
O 2.242 -1.356 0.611
N 0.209 2.832 -0.350
C 0.534 -1.452 -1.042
H 0.565 -0.923 -1.995
C 1.853 1.331 1.278
C -0.892 -1.527 -0.587
H -0.166 1.138 -1.405
H 0.958 -2.444 -1.185
N -3.206 -1.305 -0.592
C 1.202 0.716 0.226
C 1.625 2.691 1.456
C -2.993 -1.848 0.570
H -3.775 -2.091 1.272

Structure: O=C(Cc1cncs1)c1ccnnc1